Calculated positions (Å), a molecule relaxed and distorted. Atoms in the order of the SMILES, hydrogens last

C#CCNC(=O)Nc1ccco1

Relaxed:
atom x y z
C1 -2.657 2.280 1.887
C2 -2.576 1.180 1.406
C3 -2.452 -0.156 0.827
N4 -1.206 -0.263 0.094
C5 -0.998 -1.340 -0.703
O6 -1.840 -2.194 -0.905
N7 0.247 -1.393 -1.327
C8 1.341 -0.644 -0.929
C9 1.743 0.617 -1.233
C10 2.925 0.858 -0.464
C11 3.153 -0.279 0.237
O12 2.195 -1.207 -0.020
H13 -2.740 3.248 2.313
H14 -3.277 -0.353 0.145
H15 -2.505 -0.905 1.619
H16 -0.460 0.381 0.290
H17 0.407 -2.275 -1.783
H18 1.255 1.275 -1.930
H19 3.526 1.748 -0.447
H20 3.923 -0.577 0.924

173.5 kcal/mol higher:
atom x y z
C1 -2.608 2.217 1.897
C2 -2.619 1.228 1.430
C3 -2.584 -0.246 0.724
N4 -1.333 -0.343 -0.065
C5 -0.924 -1.248 -0.678
O6 -1.744 -2.304 -1.071
N7 0.293 -1.344 -1.395
C8 1.211 -0.662 -0.896
C9 1.881 0.583 -1.159
C10 3.035 0.935 -0.470
C11 3.313 -0.315 0.215
O12 2.134 -1.075 0.031
H13 -2.775 3.218 2.255
H14 -3.413 -0.458 0.048
H15 -2.562 -0.682 1.720
H16 -0.486 0.324 0.262
H17 0.463 -2.242 -1.912
H18 1.200 1.080 -2.007
H19 3.574 1.629 -0.459
H20 4.032 -0.535 0.975